# Calculated geometry (isolated molecules, Å, at the energy minimum)

24
C10H12OS
H -0.524 -4.392 0.692
C -0.176 -1.132 -0.124
H -1.544 0.728 1.981
H 0.486 4.021 -1.158
C -0.037 -3.465 0.423
C -0.919 1.610 2.054
H 1.686 -0.133 -0.509
H -0.006 0.735 -1.940
C 1.205 -1.069 -0.265
C -0.276 3.384 -1.604
C 1.960 -2.225 -0.073
C -0.802 -2.325 0.227
H 3.034 -2.179 -0.186
C 1.347 -3.423 0.268
H 0.101 2.973 -2.539
S -1.373 2.862 0.838
H -1.877 -2.339 0.334
H -1.136 4.014 -1.836
H -1.056 2.086 3.022
C -0.497 1.006 -1.012
H 1.939 -4.315 0.414
O -0.992 -0.041 -0.280
H 0.127 1.337 1.935
C -0.667 2.284 -0.661

Structure: CS/C(C)=C\Oc1ccccc1

14
C2H5BN4O2
B -0.824 1.400 -1.076
H 0.171 -0.794 2.660
H 0.231 0.114 -2.058
N 0.774 -0.993 -0.555
O -0.300 0.908 -2.224
N -0.599 0.801 0.212
N 1.425 -2.018 -0.067
O -1.611 2.519 -1.081
H -1.718 2.859 -1.969
C 0.157 -0.324 0.456
H 1.650 -2.721 1.806
N 1.227 -2.005 1.244
H -1.026 1.225 1.015
C 0.442 -0.971 1.637

Structure: OB(O)Nc1c[nH]nn1

19
C7H4F2N4O2
H 0.950 2.120 1.700
C 0.608 1.359 1.013
C 1.420 2.770 -0.936
C 0.276 0.530 -1.153
C -0.989 -1.846 1.525
H 0.850 3.210 -1.752
H -2.241 -4.496 1.147
C -0.410 -0.711 0.811
N 0.048 0.274 1.581
O 0.268 0.442 -2.466
N -0.410 -0.911 -2.723
N -0.691 -1.411 -1.640
C 0.765 1.560 -0.347
H -1.009 -1.794 2.608
C -0.307 -0.592 -0.582
F 1.605 3.713 0.017
N -1.441 -2.848 0.874
O -1.936 -3.807 1.742
F 2.646 2.439 -1.420

Structure: O/N=C/c1ncc(C(F)F)c2onnc12